A distorted molecule: calculated positions (Å), displacements from the relaxed shape (Å), forces (eV/Å, ±0.009) and work on the way back, half of force times distance (eV); atoms in the order of the SMILES, hydrogens last

**COc1ccc([C@H](CN)CCCl)cc1**

30
positions, displacements, forces, work
C -2.257 3.715 1.982 -0.061 0.084 0.024 3.053 -4.474 -7.643 0.373
O -1.250 2.806 2.346 -0.090 0.046 -0.021 3.101 -2.980 -0.198 0.206
C -0.763 1.744 1.474 0.050 -0.027 -0.028 -4.492 2.486 -2.006 0.118
C -1.471 1.553 0.150 -0.073 -0.013 -0.108 7.059 -1.821 7.931 0.674
C -0.912 0.544 -0.510 0.043 0.032 0.034 -2.058 -1.955 -5.031 0.161
C 0.083 -0.313 -0.153 0.020 0.028 -0.017 1.586 -0.946 3.215 0.025
C 0.542 -1.502 -0.978 0.011 -0.032 0.046 -2.641 2.061 -3.275 0.123
C 0.294 -2.783 -0.319 -0.033 0.043 0.035 -1.279 -2.634 -2.254 0.075
N -1.164 -3.061 -0.154 -0.073 -0.013 -0.062 1.111 3.030 -0.067 0.058
C 1.944 -1.332 -1.420 -0.050 -0.037 0.016 2.332 -0.047 0.809 0.051
C 2.293 -0.072 -2.111 0.018 -0.084 0.034 -0.867 3.040 -1.003 0.153
Cl 1.349 0.009 -3.740 -0.039 -0.112 -0.041 0.729 -0.008 0.831 0.031
C 0.648 -0.148 1.215 0.009 -0.034 0.095 -1.565 -1.464 -6.447 0.288
C 0.217 0.870 1.906 0.005 -0.053 -0.024 -0.980 3.572 3.285 0.137
H -2.006 4.136 0.976 -0.082 -0.031 -0.071 -0.072 0.532 0.980 0.040
H -3.081 3.157 1.800 0.047 0.070 0.009 -3.251 -1.267 -0.046 0.121
H -2.249 4.279 2.726 0.080 -0.060 -0.042 -0.649 5.456 5.873 0.313
H -2.131 2.204 -0.068 0.060 -0.001 0.032 -4.706 3.921 -2.148 0.178
H -1.467 0.353 -1.487 -0.052 -0.005 0.024 1.196 -0.118 0.881 0.020
H -0.111 -1.482 -2.000 -0.027 -0.020 -0.075 1.242 -0.099 2.357 0.104
H 0.871 -2.902 0.536 -0.083 -0.024 -0.011 0.885 0.037 2.038 0.048
H 0.669 -3.597 -0.995 -0.005 0.010 0.037 -0.236 0.630 0.362 -0.010
H -1.215 -3.900 0.327 0.018 0.041 -0.031 -0.410 -1.983 1.099 0.061
H -1.476 -2.333 0.514 -0.040 0.006 -0.030 -0.161 -0.649 -0.536 -0.009
H 2.312 -2.119 -2.073 0.019 0.006 0.005 -0.233 -0.477 0.167 0.003
H 2.606 -1.311 -0.521 -0.027 0.014 0.027 -0.224 -0.295 -0.354 0.004
H 1.938 0.892 -1.595 -0.014 0.028 -0.044 0.444 -1.609 -0.537 0.014
H 3.359 0.096 -2.374 0.032 -0.021 0.015 -0.790 -0.585 0.145 0.005
H 1.422 -0.770 1.460 -0.013 -0.012 -0.013 1.706 -1.384 1.088 0.010
H 0.626 1.096 2.871 -0.029 0.000 -0.030 0.164 0.034 0.485 0.010

Sum of the work: 3.383 eV. Energy above the relaxed shape: 3.384 eV